Dissociation curves (computed, gas phase, molecules kept rigid in the shapes that they have in contact, zero with the same shapes far apart, ±0.4 kJ/mol)

**COC[C@@H](C)N and C1CO1, C···C**

{"distance_angstrom": 3.20, "interaction_energy_kj_per_mol": -13}
{"distance_angstrom": 3.40, "interaction_energy_kj_per_mol": -21}
{"distance_angstrom": 3.60, "interaction_energy_kj_per_mol": -22}
{"distance_angstrom": 3.80, "interaction_energy_kj_per_mol": -21}
{"distance_angstrom": 4.00, "interaction_energy_kj_per_mol": -19}
{"distance_angstrom": 4.30, "interaction_energy_kj_per_mol": -15}
{"distance_angstrom": 4.60, "interaction_energy_kj_per_mol": -12}
{"distance_angstrom": 5.10, "interaction_energy_kj_per_mol": -7}
{"distance_angstrom": 5.60, "interaction_energy_kj_per_mol": -4}
{"distance_angstrom": 6.60, "interaction_energy_kj_per_mol": -1}
{"distance_angstrom": 7.60, "interaction_energy_kj_per_mol": 0}
{"distance_angstrom": 9.60, "interaction_energy_kj_per_mol": 0}

**CC[C@@H](Br)CCl and Cc1ccccc1, Cl···C**

{"distance_angstrom": 3.34, "interaction_energy_kj_per_mol": -14}
{"distance_angstrom": 3.54, "interaction_energy_kj_per_mol": -23}
{"distance_angstrom": 3.74, "interaction_energy_kj_per_mol": -25}
{"distance_angstrom": 3.94, "interaction_energy_kj_per_mol": -23}
{"distance_angstrom": 4.14, "interaction_energy_kj_per_mol": -21}
{"distance_angstrom": 4.44, "interaction_energy_kj_per_mol": -16}
{"distance_angstrom": 4.74, "interaction_energy_kj_per_mol": -13}
{"distance_angstrom": 5.24, "interaction_energy_kj_per_mol": -8}
{"distance_angstrom": 5.74, "interaction_energy_kj_per_mol": -5}
{"distance_angstrom": 6.74, "interaction_energy_kj_per_mol": -2}
{"distance_angstrom": 7.74, "interaction_energy_kj_per_mol": -1}
{"distance_angstrom": 9.74, "interaction_energy_kj_per_mol": 0}

**CC#C/C=N/C and Cl, N···H**

{"distance_angstrom": 1.36, "interaction_energy_kj_per_mol": -19}
{"distance_angstrom": 1.56, "interaction_energy_kj_per_mol": -38}
{"distance_angstrom": 1.76, "interaction_energy_kj_per_mol": -42}
{"distance_angstrom": 1.96, "interaction_energy_kj_per_mol": -40}
{"distance_angstrom": 2.16, "interaction_energy_kj_per_mol": -35}
{"distance_angstrom": 2.46, "interaction_energy_kj_per_mol": -27}
{"distance_angstrom": 2.76, "interaction_energy_kj_per_mol": -21}
{"distance_angstrom": 3.26, "interaction_energy_kj_per_mol": -13}
{"distance_angstrom": 3.76, "interaction_energy_kj_per_mol": -8}
{"distance_angstrom": 4.76, "interaction_energy_kj_per_mol": -4}
{"distance_angstrom": 5.76, "interaction_energy_kj_per_mol": -2}
{"distance_angstrom": 7.76, "interaction_energy_kj_per_mol": -1}

**NC(N)=[NH2+] and ClCl, H···Cl**

{"distance_angstrom": 2.10, "interaction_energy_kj_per_mol": -14}
{"distance_angstrom": 2.30, "interaction_energy_kj_per_mol": -24}
{"distance_angstrom": 2.50, "interaction_energy_kj_per_mol": -26}
{"distance_angstrom": 2.70, "interaction_energy_kj_per_mol": -24}
{"distance_angstrom": 2.90, "interaction_energy_kj_per_mol": -22}
{"distance_angstrom": 3.20, "interaction_energy_kj_per_mol": -17}
{"distance_angstrom": 3.50, "interaction_energy_kj_per_mol": -13}
{"distance_angstrom": 4.00, "interaction_energy_kj_per_mol": -9}
{"distance_angstrom": 4.50, "interaction_energy_kj_per_mol": -6}
{"distance_angstrom": 5.50, "interaction_energy_kj_per_mol": -3}
{"distance_angstrom": 6.50, "interaction_energy_kj_per_mol": -2}
{"distance_angstrom": 8.50, "interaction_energy_kj_per_mol": -1}

**C[P@@H]CCO and COC, H···O**

{"distance_angstrom": 1.50, "interaction_energy_kj_per_mol": -11}
{"distance_angstrom": 1.70, "interaction_energy_kj_per_mol": -29}
{"distance_angstrom": 1.90, "interaction_energy_kj_per_mol": -33}
{"distance_angstrom": 2.10, "interaction_energy_kj_per_mol": -31}
{"distance_angstrom": 2.30, "interaction_energy_kj_per_mol": -27}
{"distance_angstrom": 2.60, "interaction_energy_kj_per_mol": -21}
{"distance_angstrom": 2.90, "interaction_energy_kj_per_mol": -16}
{"distance_angstrom": 3.40, "interaction_energy_kj_per_mol": -10}
{"distance_angstrom": 3.90, "interaction_energy_kj_per_mol": -6}
{"distance_angstrom": 4.90, "interaction_energy_kj_per_mol": -3}
{"distance_angstrom": 5.90, "interaction_energy_kj_per_mol": -1}
{"distance_angstrom": 7.90, "interaction_energy_kj_per_mol": -1}

**CO[C@@H]1C[C@@H]1Br and CNC, Br···N**

{"distance_angstrom": 3.31, "interaction_energy_kj_per_mol": -16}
{"distance_angstrom": 3.51, "interaction_energy_kj_per_mol": -22}
{"distance_angstrom": 3.71, "interaction_energy_kj_per_mol": -23}
{"distance_angstrom": 3.91, "interaction_energy_kj_per_mol": -22}
{"distance_angstrom": 4.11, "interaction_energy_kj_per_mol": -20}
{"distance_angstrom": 4.41, "interaction_energy_kj_per_mol": -16}
{"distance_angstrom": 4.71, "interaction_energy_kj_per_mol": -13}
{"distance_angstrom": 5.21, "interaction_energy_kj_per_mol": -8}
{"distance_angstrom": 5.71, "interaction_energy_kj_per_mol": -5}
{"distance_angstrom": 6.71, "interaction_energy_kj_per_mol": -2}
{"distance_angstrom": 7.71, "interaction_energy_kj_per_mol": -1}
{"distance_angstrom": 9.71, "interaction_energy_kj_per_mol": 0}